**Enthalpies of isomers, calculated (isolated molecules, 298.15 K, ±1.2 kJ/mol)**

**C8H9F3O2**

isomer                    relative enthalpy (kJ/mol)
C=CC/C=C/C(=O)COC(F)(F)F  0
C=CC/C=C\C(=O)COC(F)(F)F  8

**C12H18N2O3Si**

isomer                                      relative enthalpy (kJ/mol)
Cc1ccccc1[Si@@](C)(CC(N)=O)[C@H](O)/C=N\O   0
Cc1ccccc1[Si@@](C)(CC(N)=O)[C@H](O)/C=N/O   3
Cc1ccccc1[Si@@](C)(CC(N)=O)[C@@H](O)/C=N/O  3
Cc1ccccc1[Si@@](C)(CC(N)=O)[C@@H](O)/C=N\O  1

**C12H8ClNO4S**

isomer                                         relative enthalpy (kJ/mol)
N#Cc1cc(Cl)c2c(O)c(O[C@@H](O)[C@H]3CS3)oc2c1   0
N#Cc1cc(Cl)c2c(O)c(O[C@@H](O)[C@@H]3CS3)oc2c1  7

**C9H13N5O2S**

isomer                                      relative enthalpy (kJ/mol)
NS(=O)(=O)[C@@H](/C=C\c1nccnn1)[C@@H]1CCN1  8
NS(=O)(=O)[C@@H](/C=C\c1nccnn1)[C@H]1CCN1   2
NS(=O)(=O)[C@@H](/C=C/c1nccnn1)[C@H]1CCN1   0
NS(=O)(=O)[C@@H](/C=C/c1nccnn1)[C@@H]1CCN1  6

**C8H14N2O3**

isomer                              relative enthalpy (kJ/mol)
COC(=O)[C@@H]1CN[C@@](N)(C(C)=O)C1  0
COC(=O)[C@@H]1CN[C@](N)(C(C)=O)C1   3

**C5H7N3**

isomer            relative enthalpy (kJ/mol)
C1Cc2n[nH]nc2C1   149
CCc1cncnn1        162
NCc1ccnnc1        169
C=Cc1c[nH]c(N)n1  73
CC#CN1CCN=N1      392
CCc1ccnnn1        224
Nc1ccnc(N)c1      0
c1[nH]nc2c1NCC2   161
N#CC(C#N)CCN      119
CNc1cncnc1        90
C=Cn1ncc(C)n1     175
Nc1cncc(N)c1      39

**C5H6F2N2**

isomer                    relative enthalpy (kJ/mol)
N#CC[C@@H]1N[C@@H]1C(F)F  11
N#CC[C@@H]1N[C@H]1C(F)F   0

**C5H7NS**

isomer           relative enthalpy (kJ/mol)
N#C[C@@H]1CCSC1  38
CCc1nccs1        18
CNc1cccs1        71
C/C(=C/S)CC#N    88
Cc1csc(C)n1      0